Calculated positions (Å) and forces (eV/Å, ±0.009), distorted molecules. Atoms in the order of the SMILES, hydrogens last

C=CC[C@H]1CC[C@@H]1c1ccc(Cl)cc1

Energy above the relaxed shape: 1.231 eV

29
positions, forces
C -3.126 0.328 0.106 -2.782 1.960 -2.435
C -2.235 0.490 1.024 2.939 -0.453 2.675
C -1.566 -0.674 1.774 -1.111 -0.561 -0.351
C -0.080 -0.826 1.524 0.064 3.187 1.383
C 0.700 -2.043 1.996 0.030 0.737 -0.795
C 1.550 -1.861 0.653 -0.450 -1.926 0.959
C 0.364 -1.015 0.093 3.744 2.014 0.737
C 0.763 0.148 -0.825 -3.558 -2.333 -0.772
C 1.602 1.111 -0.462 2.839 1.649 2.022
C 1.937 2.218 -1.275 -0.368 -2.128 1.561
C 1.375 2.261 -2.476 -2.005 -0.047 -2.781
Cl 1.731 3.569 -3.554 0.150 0.196 -0.148
C 0.400 1.330 -2.912 -1.074 -1.323 -0.426
C 0.049 0.245 -2.061 2.419 2.629 0.052
H -3.481 1.335 -0.338 0.136 -2.089 0.323
H -3.622 -0.619 -0.173 0.590 0.675 0.083
H -1.887 1.509 1.320 -0.259 -0.903 -0.440
H -2.057 -1.645 1.467 0.260 0.926 0.239
H -1.766 -0.544 2.842 0.127 -0.115 0.009
H 0.429 0.119 1.964 -0.572 -1.304 -0.705
H 0.056 -2.904 2.031 -0.061 -0.605 -0.379
H 1.134 -1.930 2.971 0.620 -0.038 0.291
H 1.791 -2.850 0.186 -0.028 1.095 0.038
H 2.465 -1.287 0.856 -0.375 -0.090 -0.266
H -0.346 -1.577 -0.353 -2.055 -2.095 -1.778
H 2.130 0.993 0.523 -0.581 0.335 -0.985
H 2.625 2.938 -0.998 1.198 1.198 0.711
H -0.106 1.412 -3.930 0.910 0.133 1.581
H -0.698 -0.452 -2.308 -0.741 -0.725 -0.399

CC#CCSCC=O

Energy above the relaxed shape: 1.412 eV

16
positions, forces
C 0.992 -2.892 -1.005 -4.341 -0.683 4.664
C 0.962 -1.538 -0.544 0.911 1.666 0.193
C 1.138 -0.368 -0.266 0.027 -0.418 0.391
C 1.238 1.017 0.211 -3.166 -0.522 -1.460
S 0.217 1.347 1.673 0.183 0.060 0.871
C -1.476 1.014 1.067 3.143 -2.546 -2.530
C -1.701 2.093 0.079 -1.131 0.483 9.077
O -1.822 2.037 -1.028 -0.207 -1.502 -10.432
H 1.648 -3.528 -0.477 0.672 -0.504 0.931
H 1.206 -2.982 -1.944 1.262 -0.192 -5.675
H -0.087 -3.313 -0.885 1.818 0.413 -0.151
H 2.191 1.344 0.433 2.019 0.448 0.550
H 0.820 1.677 -0.570 0.444 -0.211 0.115
H -2.056 0.966 1.918 -1.453 0.362 1.565
H -1.413 -0.012 0.579 -0.353 1.188 0.485
H -1.931 3.011 0.539 0.174 1.959 1.407